Computed deprotonation enthalpies (isolated molecules, 298.15 K, ±0.5 kcal/mol)

**CC(=O)CC(=O)CP(C)C**

ion formed,atom,deprotonation enthalpy (kcal/mol)
CC(=O)[CH-]C(=O)CP(C)C,C,336.9
CC(=O)CC(=O)[CH-]P(C)C,C,346.1
[CH2-]C(=O)CC(=O)CP(C)C,C,356.1

**C=C(C)CS(C)=O**

ion formed,atom,deprotonation enthalpy (kcal/mol)
C=C(C)[CH-]S(C)=O,C,363.6
C=C(C)CS([CH2-])=O,C,373.6